Computed vibrations (isolated molecules, harmonic)

COC[SiH2]CO, C3H10O2Si

Harmonic vibrations (cm^-1): 67, 85, 131, 166, 206, 231, 295, 382, 529, 553, 613, 655, 708, 819, 861, 907, 955, 964, 1051, 1152, 1184, 1196, 1213, 1244, 1293, 1332, 1443, 1471, 1481, 1491, 1498, 1517, 2235, 2260, 2977, 2987, 3006, 3020, 3069, 3082, 3143, 3762
Zero-point energy: 342 kJ/mol
Entropy at 298.15 K (vibrations below 60 cm^-1 counted as 60): 380.6 J/(mol K)
Rotational constants (GHz): 4.004, 1.856, 1.361

Fc1c[nH]c2cc(S)ccc12, C8H6FNS

Harmonic vibrations (cm^-1): 88, 93, 189, 206, 254, 273, 277, 395, 416, 426, 506, 591, 598, 611, 624, 759, 764, 770, 790, 814, 861, 917, 946, 964, 1085, 1095, 1109, 1166, 1254, 1269, 1314, 1364, 1371, 1448, 1493, 1523, 1604, 1638, 1670, 2708, 3190, 3191, 3208, 3284, 3700
Zero-point energy: 316 kJ/mol
Entropy at 298.15 K (vibrations below 60 cm^-1 counted as 60): 399.6 J/(mol K)
Rotational constants (GHz): 2.646, 0.559, 0.462